# Conformers, computed (gas phase, atoms numbered as in the SMILES, hydrogens last, machine-learned potential, ±0.4 kJ/mol)

## C#C[C@@]1(OC)CS[C@@H](OC2CCC2)N[C@@H](C(=O)OCC)C1

conformer  shape                                                                                                  ΔE (kJ/mol)
1          C2-C3-O4-C5 -56°; S7-C8-O9-C10 -67°; C8-O9-C10-C11 -172°; N14-C15-C16-O17 -24°; C15-C16-O18-C19 177°   0.00
2          C2-C3-O4-C5 -58°; S7-C8-O9-C10 -76°; C8-O9-C10-C11 -71°; N14-C15-C16-O17 34°; C15-C16-O18-C19 -173°    4.68
3          C2-C3-O4-C5 -57°; S7-C8-O9-C10 -66°; C8-O9-C10-C11 -159°; N14-C15-C16-O17 31°; C15-C16-O18-C19 -174°   6.05
4          C2-C3-O4-C5 -62°; S7-C8-O9-C10 -161°; C8-O9-C10-C11 177°; N14-C15-C16-O17 16°; C15-C16-O18-C19 -177°   7.89
5          C2-C3-O4-C5 59°; S7-C8-O9-C10 -67°; C8-O9-C10-C11 -160°; N14-C15-C16-O17 -126°; C15-C16-O18-C19 -180°  12.28

## C#C[C@@]1(OC)CS[C@@H](OC2CCC2)N[C@H](C(=O)OCC)C1

conformer  shape                                                                                                  ΔE (kJ/mol)
1          C2-C3-O4-C5 -46°; S7-C8-O9-C10 -163°; C8-O9-C10-C11 175°; N14-C15-C16-O17 -175°; C15-C16-O18-C19 180°  0.00
2          C2-C3-O4-C5 53°; S7-C8-O9-C10 65°; C8-O9-C10-C11 -165°; N14-C15-C16-O17 5°; C15-C16-O18-C19 -178°      3.76
3          C2-C3-O4-C5 57°; S7-C8-O9-C10 -165°; C8-O9-C10-C11 -179°; N14-C15-C16-O17 136°; C15-C16-O18-C19 -178°  7.31
4          C2-C3-O4-C5 -62°; S7-C8-O9-C10 -152°; C8-O9-C10-C11 173°; N14-C15-C16-O17 4°; C15-C16-O18-C19 -177°    9.08
5          C2-C3-O4-C5 55°; S7-C8-O9-C10 -71°; C8-O9-C10-C11 -72°; N14-C15-C16-O17 -32°; C15-C16-O18-C19 177°     12.97

## C#C[C@@]1(OC)CS[C@H](OC2CCC2)N[C@@H](C(=O)OCC)C1

conformer  shape                                                                                                 ΔE (kJ/mol)
1          C2-C3-O4-C5 -58°; S7-C8-O9-C10 63°; C8-O9-C10-C11 154°; N14-C15-C16-O17 30°; C15-C16-O18-C19 -177°    0.00
2          C2-C3-O4-C5 -60°; S7-C8-O9-C10 172°; C8-O9-C10-C11 94°; N14-C15-C16-O17 -159°; C15-C16-O18-C19 178°   0.85
3          C2-C3-O4-C5 62°; S7-C8-O9-C10 72°; C8-O9-C10-C11 -100°; N14-C15-C16-O17 178°; C15-C16-O18-C19 180°    11.43
4          C2-C3-O4-C5 -60°; S7-C8-O9-C10 68°; C8-O9-C10-C11 -104°; N14-C15-C16-O17 145°; C15-C16-O18-C19 -176°  13.41

## C#C[C@@H](C)CC1CC1

conformer  shape                                ΔE (kJ/mol)
1          C2-C3-C5-C6 62°; C3-C5-C6-C7 84°     0.00
2          C2-C3-C5-C6 172°; C3-C5-C6-C7 -150°  2.10
3          C2-C3-C5-C6 64°; C3-C5-C6-C7 -159°   2.61
4          C2-C3-C5-C6 -63°; C3-C5-C6-C7 -162°  3.01
5          C2-C3-C5-C6 -64°; C3-C5-C6-C7 87°    5.00

## O=C(CO)CCC(=O)C(=O)O

conformer  shape                                                                                                                                                    ΔE (kJ/mol)
1          O1-C2-C3-O4 -6°; C2-C3-O4-H14 7°; O1-C2-C5-C6 -15°; C2-C5-C6-C7 -66°; C5-C6-C7-O8 -6°; hydrogen bond O4-H···O1 2.05 Å; hydrogen bond O11-H···O8 2.04 Å   0.00
2          O1-C2-C3-O4 -6°; C2-C3-O4-H14 7°; O1-C2-C5-C6 -19°; C2-C5-C6-C7 -65°; C5-C6-C7-O8 -6°; hydrogen bond O4-H···O1 2.05 Å; hydrogen bond O11-H···O8 2.04 Å   0.00
3          O1-C2-C3-O4 -3°; C2-C3-O4-H14 3°; O1-C2-C5-C6 -3°; C2-C5-C6-C7 178°; C5-C6-C7-O8 -107°; hydrogen bond O4-H···O1 2.04 Å; hydrogen bond O11-H···O8 2.02 Å  8.46
4          O1-C2-C3-O4 -6°; C2-C3-O4-H14 8°; O1-C2-C5-C6 -25°; C2-C5-C6-C7 -66°; C5-C6-C7-O8 -2°; hydrogen bond O4-H···O1 2.05 Å                                    9.52

19
O=C(CO)CCC(=O)C(=O)O conformer 1, 0.00 kJ/mol
O -0.3327 -1.0115 1.3983
C 0.7517 -0.7444 0.9268
C 1.8580 -1.7700 0.9556
O 1.4844 -2.9101 1.6697
C 1.0594 0.5973 0.3094
C -0.1965 1.3965 0.0328
C -1.0410 0.7536 -1.0214
O -0.7171 -0.2194 -1.6667
C -2.4049 1.3973 -1.3102
O -2.7859 2.3830 -0.7461
O -3.0954 0.7535 -2.2472
H 2.1018 -2.0149 -0.0848
H 2.7499 -1.3162 1.3982
H 0.5489 -2.7930 1.8806
H 1.6412 0.4406 -0.5997
H 1.7038 1.1368 1.0069
H -0.8106 1.5084 0.9261
H 0.0333 2.4103 -0.3006
H -2.5481 0.0021 -2.5278

19
O=C(CO)CCC(=O)C(=O)O conformer 2, 0.00 kJ/mol
O 1.5504 -0.8222 -0.3258
C 1.0407 0.0849 -0.9479
C 1.1430 0.1183 -2.4522
O 1.9675 -0.8989 -2.9360
C 0.2969 1.2118 -0.2737
C -0.1162 0.8517 1.1383
C -1.1064 -0.2698 1.1513
O -1.6124 -0.7529 0.1616
C -1.5159 -0.8257 2.5228
O -1.0890 -0.3846 3.5515
O -2.3883 -1.8262 2.4387
H 1.5213 1.0975 -2.7610
H 0.1237 0.0261 -2.8452
H 2.1790 -1.4514 -2.1720
H -0.5650 1.4823 -0.8846
H 0.9614 2.0784 -0.2626
H 0.7363 0.5505 1.7467
H -0.5697 1.6988 1.6569
H -2.5571 -1.9685 1.4933

19
O=C(CO)CCC(=O)C(=O)O conformer 3, 8.46 kJ/mol
O 0.6079 -1.4916 1.8446
C 0.3197 -1.5301 0.6687
C 0.0831 -2.8620 -0.0057
O 0.2990 -3.9256 0.8724
C 0.1758 -0.2912 -0.1784
C 0.3559 0.9811 0.6469
C 0.2514 2.1884 -0.2283
O 1.1826 2.8913 -0.5564
C -1.1413 2.5481 -0.7776
O -2.1240 1.9078 -0.5266
O -1.1283 3.6266 -1.5534
H 0.7472 -2.9376 -0.8723
H -0.9444 -2.8686 -0.3853
H 0.5026 -3.5250 1.7276
H -0.8056 -0.3095 -0.6559
H 0.9183 -0.3456 -0.9791
H -0.4222 1.0215 1.4083
H 1.3285 0.9896 1.1311
H -0.2061 3.9325 -1.5808

19
O=C(CO)CCC(=O)C(=O)O conformer 4, 9.52 kJ/mol
O -0.6262 -0.8250 -1.5852
C 0.3475 -0.1140 -1.4573
C 0.6914 0.8936 -2.5246
O -0.1386 0.7686 -3.6406
C 1.2646 -0.2017 -0.2623
C 0.5605 -0.7713 0.9517
C -0.5240 0.1560 1.4259
O -0.7649 1.2263 0.9277
C -1.3217 -0.3456 2.6357
O -1.0357 -1.3567 3.2213
O -2.3331 0.4616 2.9515
H 0.6005 1.8856 -2.0672
H 1.7394 0.7624 -2.8108
H -0.8196 0.1308 -3.3894
H 2.1003 -0.8446 -0.5480
H 1.6771 0.7860 -0.0554
H 0.1047 -1.7367 0.7299
H 1.2496 -0.9446 1.7794
H -2.7717 0.0694 3.7178

## O=CC/N=C\Br

conformer  shape                                ΔE (kJ/mol)
1          O1-C2-C3-N4 170°; C2-C3-N4-C5 -176°  0.00
2          O1-C2-C3-N4 158°; C2-C3-N4-C5 81°    1.80
3          O1-C2-C3-N4 0°; C2-C3-N4-C5 179°     7.20

10
O=CC/N=C\Br conformer 1, 0.00 kJ/mol
O -0.5717 -2.7688 -0.0851
C -0.8391 -1.6047 -0.2375
C 0.0962 -0.4943 0.1818
N -0.3707 0.7775 -0.3235
C 0.2903 1.8239 -0.1657
Br 1.9792 1.9550 0.7455
H -1.7915 -1.2764 -0.6866
H 1.1052 -0.7218 -0.1683
H 0.1373 -0.4761 1.2747
H -0.0352 2.7856 -0.5353

10
O=CC/N=C\Br conformer 2, 1.80 kJ/mol
O -0.4985 -2.5325 0.5030
C -0.4902 -1.4075 0.0797
C 0.6970 -0.4754 0.2587
N 0.6831 0.5692 -0.7405
C -0.0302 1.5852 -0.6161
Br -1.1739 1.9950 0.8893
H -1.3574 -0.9792 -0.4526
H 1.6088 -1.0582 0.1661
H 0.6357 -0.0652 1.2712
H -0.0744 2.3687 -1.3589

10
O=CC/N=C\Br conformer 3, 7.20 kJ/mol
O -1.8867 -1.4305 0.9160
C -1.7506 -0.5282 0.1346
C -0.4432 0.1435 -0.2051
N 0.6715 -0.4092 0.5182
C 1.8300 0.0132 0.3426
Br 2.3451 1.4251 -0.8729
H -2.6151 -0.1107 -0.4141
H -0.2899 0.0616 -1.2868
H -0.5490 1.2147 -0.0014
H 2.6879 -0.3794 0.8689